Relaxed molecules, computed positions (Å). Atoms in the order of the SMILES, hydrogens last

atom x y z
C1 -1.115 -2.400 2.108
O2 -0.881 -1.784 0.834
C3 0.287 -1.142 0.740
O4 1.091 -1.063 1.633
C5 0.490 -0.559 -0.637
C6 1.258 0.756 -0.534
C7 1.706 1.202 -1.852
N8 2.004 1.559 -2.912
S9 0.312 2.069 0.295
C10 -0.897 2.454 -0.983
H11 -0.343 -3.135 2.316
H12 -2.086 -2.874 2.026
H13 -1.115 -1.647 2.890
H14 1.071 -1.282 -1.215
H15 -0.464 -0.428 -1.140
H16 2.130 0.605 0.103
H17 -0.402 2.762 -1.902
H18 -1.566 1.618 -1.173
H19 -1.480 3.287 -0.596

Bonds of each atom but hydrogen, with their lengths:
C1: O2 1.434, H11 1.086, H12 1.084, H13 1.086
O2: C1 1.434, C3 1.336
C3: O2 1.336, O4 1.204, C5 1.509
O4: C3 1.204
C5: C3 1.509, C6 1.526, H14 1.093, H15 1.086
C6: C5 1.526, C7 1.462, S9 1.818, H16 1.090
C7: C6 1.462, N8 1.158
N8: C7 1.158
S9: C6 1.818, C10 1.801
C10: S9 1.801, H17 1.088, H18 1.087, H19 1.088

Double bond: C3=O4
Triple bond: C7#N8

C6 [C@@H]: H16, C7, S9 clockwise seen from C5

SMILES: COC(=O)C[C@@H](C#N)SC


atom x y z
C1 1.133 -1.556 1.832
O2 0.997 -0.304 1.150
C3 -0.043 -0.243 0.303
O4 -0.815 -1.146 0.124
C5 -0.089 1.113 -0.375
C6 -1.237 1.281 -1.309
N7 -1.063 1.047 -2.573
N8 -0.890 0.876 -3.686
H9 0.253 -1.753 2.439
H10 1.258 -2.363 1.115
H11 2.014 -1.455 2.455
H12 0.860 1.255 -0.893
H13 -0.117 1.870 0.410
H14 -2.260 1.377 -0.992

Bonds of each atom but hydrogen, with their lengths:
C1: O2 1.432, H9 1.087, H10 1.087, H11 1.084
O2: C1 1.432, C3 1.343
C3: O2 1.343, O4 1.201, C5 1.517
O4: C3 1.201
C5: C3 1.517, C6 1.489, H12 1.090, H13 1.091
C6: C5 1.489, N7 1.297, H14 1.075
N7: C6 1.297, N8 1.139
N8: N7 1.139

Double bonds: C3=O4, C6=N7, N7=N8

SMILES: COC(=O)CC=[N+]=[N-]


atom x y z
C1 2.711 -0.332 0.085
C2 1.491 -0.628 0.530
C3 0.246 -0.351 -0.247
S4 -0.739 -1.840 -0.535
S5 -0.743 0.889 0.698
C6 -1.938 1.270 -0.582
O7 -1.471 0.123 1.743
H8 3.589 -0.552 0.675
H9 2.862 0.127 -0.882
H10 1.348 -1.098 1.496
H11 0.479 0.103 -1.211
H12 -1.330 -1.772 0.674
H13 -1.432 1.780 -1.402
H14 -2.411 0.350 -0.916
H15 -2.666 1.935 -0.124

Bonds of each atom but hydrogen, with their lengths:
C1: C2 1.332, H8 1.080, H9 1.081
C2: C1 1.332, C3 1.493, H10 1.084
C3: C2 1.493, S4 1.808, S5 1.846, H11 1.091
S4: C3 1.808, H12 1.347
S5: C3 1.846, C6 1.792, O7 1.486
C6: S5 1.792, H13 1.090, H14 1.087, H15 1.087
O7: S5 1.486

Double bonds: C1=C2, S5=O7

C3 [C@@H]: H11, S4, S5 clockwise seen from C2

SMILES: C=C[C@@H](S)[S@@](C)=O


atom x y z
C1 1.848 1.241 -3.972
C2 1.528 0.673 -2.801
C3 0.166 0.643 -2.309
C4 -0.244 0.160 -1.117
C5 -1.722 0.159 -0.878
O6 -2.518 0.026 -1.793
C7 -2.236 0.343 0.486
C8 -3.505 0.207 0.965
C9 -3.450 0.550 2.345
C10 -2.154 0.877 2.596
O11 -1.400 0.759 1.481
C12 0.660 -0.394 -0.086
C13 1.760 0.323 0.385
C14 2.592 -0.207 1.362
C15 2.318 -1.467 1.876
Cl16 3.346 -2.131 3.101
C17 1.228 -2.201 1.427
C18 0.404 -1.658 0.451
H19 1.092 1.715 -4.585
H20 2.863 1.240 -4.340
H21 2.298 0.201 -2.205
H22 -0.602 1.021 -2.975
H23 -4.356 -0.101 0.384
H24 -4.257 0.556 3.055
H25 -1.636 1.201 3.480
H26 1.954 1.314 -0.002
H27 3.441 0.352 1.731
H28 1.032 -3.180 1.837
H29 -0.447 -2.226 0.098

Bonds of each atom but hydrogen, with their lengths:
C1: C2 1.340, H19 1.083, H20 1.080
C2: C1 1.340, C3 1.448, H21 1.082
C3: C2 1.448, C4 1.350, H22 1.085
C4: C3 1.350, C5 1.497, C12 1.479
C5: C4 1.497, O6 1.220, C7 1.469
O6: C5 1.220
C7: C5 1.469, C8 1.363, O11 1.365
C8: C7 1.363, C9 1.423, H23 1.075
C9: C8 1.423, C10 1.360, H24 1.075
C10: C9 1.360, O11 1.351, H25 1.075
O11: C7 1.365, C10 1.351
C12: C4 1.479, C13 1.395, C18 1.397
C13: C12 1.395, C14 1.388, H26 1.081
C14: C13 1.388, C15 1.388, H27 1.081
C15: C14 1.388, Cl16 1.732, C17 1.389
Cl16: C15 1.732
C17: C15 1.389, C18 1.388, H28 1.079
C18: C12 1.397, C17 1.388, H29 1.082

Double bonds: C1=C2, C3=C4, C5=O6
Aromatic bonds: C7:C8, C7:O11, C8:C9, C9:C10, C10:O11, C12:C13, C12:C18, C13:C14, C14:C15, C15:C17, C17:C18

C3=C4 E: C2 and C5 on opposite sides

SMILES: C=C/C=C(/C(=O)c1ccco1)c1ccc(Cl)cc1